# Geometry, computed (gas phase, Å, at the energy minimum)

42
C15H25NO
H 2.3678 -0.7743 -1.9170
C 0.6956 -0.0992 -1.1950
O 1.9413 -0.7847 -1.0573
C 0.4133 0.1013 -3.7192
H 0.8901 0.9775 -1.3019
C 0.5244 0.4404 1.2689
C -0.9292 0.4609 -3.0799
H 0.6272 -3.3524 1.6519
H -1.1326 -0.2272 2.4250
H -0.3161 -1.5904 -2.4643
C -0.0523 -0.1318 2.5677
C -0.1003 -0.3164 0.0878
H -1.2871 -1.9849 0.8004
C -0.3043 -0.5457 -4.9001
H -0.0264 3.0006 3.8391
H -0.1608 -2.4219 -0.4646
C -1.6718 -0.1814 -4.2486
H -0.1494 -0.0153 -5.8362
C -0.6011 2.1512 3.4472
H 0.1103 2.2850 0.1889
H -2.2259 0.5366 -4.8477
H 1.3121 0.7008 -3.7680
C 0.5312 -1.5213 2.8155
H -0.1291 0.4178 4.6610
H -0.0988 -1.6053 -5.0516
C 0.7272 -2.2783 1.4911
C 0.2924 1.9588 1.2140
H 1.1925 2.4868 1.5626
C 0.1740 0.8492 3.7058
H -1.0892 0.1216 -0.0847
H -0.1335 -2.0774 3.4807
H -2.3286 -1.0111 -3.9877
C -0.2729 -1.8139 0.4331
N -0.8790 2.2891 2.0149
H -1.5570 2.1303 3.9718
H 1.4900 -1.4290 3.3331
H 1.6035 0.2553 1.2640
H 1.2458 1.0527 3.7793
H -1.2089 1.3698 -2.5671
H -1.1889 3.2292 1.8159
C -0.0279 -0.5435 -2.4358
H 1.7324 -2.1095 1.1071

Structure: O[C@H]([C@H]1CCC[C@H]2CCNC[C@@H]21)[C@@H]1[C@H]2CC[C@H]21